Distorted molecules, calculated positions (Å), relaxed positions (Å), forces (meV/Å, ±9) and work on the way back, half of force times distance (meV). Atoms in the order of the SMILES, hydrogens last

FC[C@@H](F)C(F)F

atom,x (Å),y (Å),z (Å),x0 (Å),y0 (Å),z0 (Å),Fx (meV/Å),Fy (meV/Å),Fz (meV/Å),work (meV)
F1,-0.724,0.960,2.122,-0.589,0.895,2.156,2423,-1651,-346,211
C2,0.129,-0.015,1.327,0.051,0.068,1.255,-4317,3171,-2068,374
C3,-0.268,0.597,-0.246,-0.273,0.524,-0.143,448,-4774,4207,390
F4,0.522,1.658,-0.499,0.398,1.697,-0.425,-737,92,-308,36
C5,0.343,-0.696,-0.983,0.136,-0.493,-1.189,-15958,7985,-8156,3302
F6,-0.700,-1.664,-1.109,-0.683,-1.569,-1.093,1730,299,1403,40
F7,1.407,-1.102,-0.872,1.400,-0.920,-0.964,10504,-4290,2108,-524
H8,-0.532,-0.947,1.401,-0.301,-0.951,1.407,1911,906,191,219
H9,1.256,0.051,1.405,1.122,0.126,1.431,-1638,-166,830,114
H10,-1.520,0.695,-0.272,-1.342,0.713,-0.239,3899,-28,-462,339
H11,-0.021,-0.056,-2.378,0.082,-0.090,-2.198,1733,-1546,2601,350

Sum of the work: 4852 meV. Energy above the relaxed shape: 5519 meV

COCSC(C)=O

atom,x (Å),y (Å),z (Å),x0 (Å),y0 (Å),z0 (Å),Fx (meV/Å),Fy (meV/Å),Fz (meV/Å),work (meV)
C1,-1.474,-0.468,1.538,-1.477,-0.490,1.582,-1292,-5311,3509,138
O2,-0.245,-0.542,2.200,-0.224,-0.512,2.242,-2243,632,2064,29
C3,0.785,-0.645,1.400,0.845,-0.736,1.381,3093,-4330,-2435,313
S4,1.246,0.674,0.364,1.252,0.682,0.311,-392,1055,-1561,44
C5,0.409,0.155,-1.236,0.471,0.179,-1.210,2348,3246,1569,132
C6,0.566,1.272,-2.232,0.561,1.229,-2.285,-4111,-2201,-2798,132
O7,-0.096,-0.884,-1.376,-0.089,-0.879,-1.356,-1405,-2309,-583,-17
H8,-2.260,-0.391,2.307,-2.230,-0.362,2.353,454,182,-158,6
H9,-1.523,0.311,0.956,-1.534,0.343,0.878,-257,4059,-3519,204
H10,-1.697,-1.454,1.040,-1.648,-1.423,1.040,395,1053,-70,26
H11,1.670,-0.853,2.010,1.722,-0.909,1.998,-154,94,-5,-7
H12,0.722,-1.622,0.645,0.668,-1.577,0.706,-79,2158,1641,101
H13,-0.380,1.911,-2.215,-0.336,1.846,-2.232,1380,-654,199,50
H14,1.421,1.823,-2.186,1.429,1.869,-2.151,2196,1510,655,55
H15,0.534,0.762,-3.270,0.591,0.741,-3.256,68,817,1492,4

Sum of the work: 1210 meV. Energy above the relaxed shape: 1210 meV

CC[C@@H](Cl)[C@H]1CO1

atom,x (Å),y (Å),z (Å),x0 (Å),y0 (Å),z0 (Å),Fx (meV/Å),Fy (meV/Å),Fz (meV/Å),work (meV)
C1,1.368,-1.927,-0.046,1.381,-1.900,-0.014,-1003,-386,325,-7
C2,0.982,-0.496,0.281,0.941,-0.473,0.268,-2369,232,-1805,63
C3,-0.561,-0.308,0.081,-0.560,-0.263,0.161,2265,3360,6444,334
Cl4,-1.398,-1.303,1.339,-1.426,-1.269,1.373,-123,79,-186,0
C5,-0.961,1.227,0.361,-0.941,1.168,0.377,3046,-5449,3294,218
C6,-1.001,2.035,-0.749,-1.026,2.082,-0.761,1184,5792,-3596,143
O7,-2.148,1.589,-0.138,-2.205,1.570,-0.133,-3712,199,50,104
H8,1.015,-2.245,-1.067,1.042,-2.222,-0.998,374,389,1077,47
H9,0.985,-2.637,0.724,0.975,-2.586,0.725,146,539,-717,13
H10,2.419,-1.947,0.009,2.467,-1.975,0.009,1411,-513,-237,41
H11,1.383,0.188,-0.475,1.404,0.209,-0.449,416,-77,152,6
H12,1.247,-0.120,1.263,1.269,-0.162,1.262,114,-298,133,7
H13,-0.978,-0.542,-0.770,-0.933,-0.590,-0.809,-1672,-1564,-4677,91
H14,-0.688,1.510,1.391,-0.702,1.569,1.356,-148,284,-624,20
H15,-0.831,3.215,-0.617,-0.846,3.138,-0.612,-210,-2711,-438,105
H16,-0.877,1.681,-1.791,-0.841,1.701,-1.758,283,124,805,20

Sum of the work: 1205 meV. Energy above the relaxed shape: 1200 meV

CS(=O)(=O)/C=N/OC(=O)C[SiH3]

atom,x (Å),y (Å),z (Å),x0 (Å),y0 (Å),z0 (Å),Fx (meV/Å),Fy (meV/Å),Fz (meV/Å),work (meV)
C1,-0.540,1.013,-3.314,-0.540,1.013,-3.314,686,-516,-448,0
S2,-0.064,-0.722,-3.293,-0.158,-0.700,-3.232,-12634,1704,6990,826
O3,1.023,-0.963,-3.993,1.023,-0.963,-3.993,8674,-2040,-5787,0
O4,-1.346,-1.464,-3.464,-1.346,-1.464,-3.464,2908,1076,-107,0
C5,0.275,-0.964,-1.535,0.275,-0.964,-1.535,389,-77,-588,0
N6,0.249,0.034,-0.751,0.249,0.034,-0.751,90,-32,-283,0
O7,0.618,-0.368,0.539,0.618,-0.368,0.539,-115,-29,112,0
C8,0.621,0.696,1.430,0.621,0.696,1.430,-36,-33,-47,0
O9,0.377,1.821,1.125,0.377,1.821,1.125,4,6,17,0
C10,0.929,0.174,2.792,0.929,0.174,2.792,9,24,20,0
Si11,-0.643,-0.296,3.729,-0.643,-0.296,3.729,-8,-3,-16,0
H12,-0.811,1.181,-4.355,-0.811,1.181,-4.355,-8,115,0,0
H13,0.337,1.591,-3.041,0.337,1.591,-3.041,-24,156,-25,0
H14,-1.375,1.227,-2.656,-1.375,1.227,-2.656,70,-312,34,0
H15,0.545,-1.980,-1.265,0.545,-1.980,-1.265,-21,-26,123,0
H16,1.571,-0.702,2.730,1.571,-0.702,2.730,10,-12,-4,0
H17,1.436,0.962,3.346,1.436,0.962,3.346,-1,-5,0,0
H18,-0.249,-0.778,5.064,-0.249,-0.778,5.064,0,4,1,0
H19,-1.346,-1.366,2.999,-1.346,-1.366,2.999,2,4,3,0
H20,-1.513,0.885,3.850,-1.513,0.885,3.850,5,-3,3,0

Sum of the work: 826 meV. Energy above the relaxed shape: 757 meV

Cc1ccc(CB[N+](=O)[O-])cc1

atom,x (Å),y (Å),z (Å),x0 (Å),y0 (Å),z0 (Å),Fx (meV/Å),Fy (meV/Å),Fz (meV/Å),work (meV)
C1,-0.017,-1.894,3.065,-0.038,-1.863,3.060,101,1961,694,28
C2,-0.229,-1.092,1.816,-0.210,-1.095,1.781,1027,-1090,-1395,36
C3,-0.896,0.110,1.766,-0.910,0.112,1.761,-621,572,503,4
C4,-1.056,0.796,0.541,-1.095,0.811,0.576,-1334,1268,2516,80
C5,-0.588,0.310,-0.625,-0.594,0.316,-0.630,785,124,-1678,2
C6,-0.742,1.119,-1.954,-0.763,1.099,-1.921,-2502,954,2614,60
B7,0.547,1.854,-1.957,0.575,1.877,-1.937,1625,2238,1169,60
N8,1.691,1.371,-2.808,1.701,1.359,-2.801,156,-1043,1623,13
O9,1.611,2.030,-3.819,1.595,2.035,-3.835,10,975,-1739,16
O10,2.525,0.513,-2.567,2.524,0.487,-2.605,-1,26,-93,1
C11,0.156,-0.870,-0.588,0.124,-0.879,-0.609,-254,-435,-301,9
C12,0.303,-1.587,0.592,0.307,-1.575,0.580,5,500,98,2
H13,0.843,-2.555,3.000,0.825,-2.523,3.008,-60,101,90,3
H14,-0.907,-2.436,3.280,-0.916,-2.478,3.263,-612,-735,230,16
H15,0.086,-1.138,3.894,0.095,-1.191,3.906,224,-1021,-508,25
H16,-1.331,0.504,2.715,-1.314,0.509,2.683,388,-124,-1000,19
H17,-1.615,1.746,0.584,-1.641,1.745,0.583,346,-515,-197,-4
H18,-0.885,0.457,-2.723,-0.892,0.429,-2.769,-354,-1565,-1975,69
H19,-1.670,1.782,-1.849,-1.625,1.759,-1.846,1388,-865,-165,41
H20,0.826,2.867,-1.264,0.843,2.831,-1.292,-332,-1259,-872,32
H21,0.546,-1.241,-1.529,0.546,-1.268,-1.527,188,-142,175,2
H22,0.885,-2.503,0.554,0.865,-2.502,0.572,-171,74,208,4

Sum of the work: 517 meV. Energy above the relaxed shape: 518 meV

CN(C)/C=C\CC(C)(C)C

atom,x (Å),y (Å),z (Å),x0 (Å),y0 (Å),z0 (Å),Fx (meV/Å),Fy (meV/Å),Fz (meV/Å),work (meV)
C1,-2.818,1.064,-0.759,-2.715,1.038,-0.818,12121,-4728,-5833,858
N2,-1.384,1.702,-0.520,-1.453,1.745,-0.645,-2901,3414,-4532,457
C3,-1.544,3.203,-0.873,-1.593,3.146,-0.996,2376,-1831,-5207,314
C4,-0.803,1.642,0.667,-0.880,1.573,0.636,1509,-5304,4034,62
C5,-0.292,0.354,1.168,-0.321,0.439,1.073,-2604,6373,-3811,490
C6,-0.142,-0.738,0.279,-0.154,-0.804,0.258,-1366,-5824,-1502,216
C7,1.292,-1.488,0.249,1.272,-1.385,0.259,-2248,4677,-2423,251
C8,2.165,-0.390,-0.303,2.247,-0.364,-0.320,1940,995,-610,98
C9,1.343,-2.641,-0.654,1.272,-2.636,-0.615,-1549,-2580,493,58
C10,1.708,-1.730,1.564,1.707,-1.769,1.672,-474,-7147,779,182
H11,-3.373,1.502,-0.247,-3.509,1.453,-0.181,-9115,6346,8264,737
H12,-2.976,1.172,-1.766,-3.030,1.119,-1.858,-551,263,-2278,113
H13,-2.533,0.093,-0.545,-2.594,-0.013,-0.573,-707,-2119,661,125
H14,-1.813,3.407,-2.216,-1.928,3.231,-2.028,729,-953,4058,423
H15,-2.357,3.585,-0.377,-2.318,3.667,-0.354,-1715,1329,1361,37
H16,-0.559,3.731,-0.758,-0.630,3.645,-0.906,-1210,-467,253,44
H17,-0.931,2.468,1.357,-0.908,2.442,1.292,405,180,216,-5
H18,0.088,0.491,2.085,0.042,0.437,2.092,1390,-451,3247,-8
H19,-1.000,-1.611,0.544,-0.837,-1.582,0.619,2040,1768,-360,178
H20,-0.383,-0.587,-0.799,-0.433,-0.586,-0.775,63,735,862,9
H21,1.955,-0.099,-1.329,1.961,-0.095,-1.339,-338,-215,-244,0
H22,2.147,0.571,0.253,2.258,0.549,0.275,-129,-780,32,2
H23,3.219,-0.737,-0.325,3.259,-0.769,-0.345,-324,198,117,-11
H24,0.673,-3.486,-0.200,0.595,-3.393,-0.214,894,1350,-1101,36
H25,2.341,-3.083,-0.681,2.271,-3.071,-0.668,52,224,-172,-2
H26,1.015,-2.360,-1.659,0.951,-2.400,-1.631,12,-329,131,8
H27,1.769,-0.989,2.185,1.800,-0.896,2.318,568,4659,3144,435
H28,0.884,-2.390,2.014,0.991,-2.456,2.128,1418,241,-170,58
H29,2.669,-2.266,1.508,2.679,-2.263,1.646,-289,-20,589,39

Sum of the work: 5203 meV. Energy above the relaxed shape: 5243 meV